Relaxed molecules, calculated positions (Å). Atoms in the order of the SMILES, hydrogens last

18
C5H11NSi
C 1.554 -1.986 -1.934
C 1.308 -1.356 -0.787
C -0.051 -0.929 -0.339
C -0.259 0.576 -0.356
N 0.480 1.412 -0.972
C -1.426 1.076 0.441
Si -0.901 1.486 2.198
H 2.557 -2.268 -2.220
H 0.751 -2.239 -2.615
H 2.134 -1.109 -0.128
H -0.819 -1.378 -0.977
H -0.247 -1.286 0.676
H 1.236 0.926 -1.453
H -2.222 0.330 0.473
H -1.815 1.986 -0.016
H -0.218 0.319 2.797
H 0.025 2.631 2.192
H -2.086 1.811 3.017

Bonds of each atom but hydrogen, with their lengths:
C1: C2 1.332, H8 1.080, H9 1.083
C2: C1 1.332, C3 1.493, H10 1.085
C3: C2 1.493, C4 1.519, H11 1.095, H12 1.094
C4: C3 1.519, N5 1.275, C6 1.499
N5: C4 1.275, H13 1.019
C6: C4 1.499, Si7 1.879, H14 1.091, H15 1.090
Si7: C6 1.879, H16 1.479, H17 1.473, H18 1.477

Double bonds: C1=C2, C4=N5

SMILES: C=CCC(=N)C[SiH3]


17
C4H9NO2S
N 1.952 -0.369 -0.927
S 1.059 0.978 -1.249
O 1.498 2.028 -0.384
O 1.046 1.134 -2.668
C -0.576 0.515 -0.741
C -0.696 0.307 0.740
C -0.363 -1.035 1.329
C -1.794 -0.586 1.248
H 2.579 -0.219 -0.150
H 2.435 -0.671 -1.762
H -0.834 -0.380 -1.305
H -1.200 1.340 -1.088
H -0.460 1.175 1.336
H -0.036 -1.804 0.645
H 0.109 -1.055 2.299
H -2.427 -1.062 0.514
H -2.292 -0.299 2.161

Bonds of each atom but hydrogen, with their lengths:
N1: S2 1.648, H9 1.010, H10 1.011
S2: N1 1.648, O3 1.429, O4 1.428, C5 1.774
O3: S2 1.429
O4: S2 1.428
C5: S2 1.774, C6 1.500, H11 1.089, H12 1.091
C6: C5 1.500, C7 1.503, C8 1.504, H13 1.079
C7: C6 1.503, C8 1.502, H14 1.080, H15 1.079
C8: C6 1.504, C7 1.502, H16 1.080, H17 1.079

Double bonds: S2=O3, S2=O4

SMILES: NS(=O)(=O)CC1CC1


12
C4H4F3N
N 1.988 -0.301 -0.437
C 1.002 0.534 0.193
C 0.264 0.033 1.387
C -0.444 0.157 0.303
C -1.741 -0.062 -0.364
F -2.228 1.076 -0.867
F -2.657 -0.555 0.473
F -1.615 -0.923 -1.380
H 2.169 0.005 -1.383
H 1.671 -1.261 -0.479
H 1.271 1.583 0.140
H 0.321 -0.286 2.412

Bonds of each atom but hydrogen, with their lengths:
N1: C2 1.437, H9 1.011, H10 1.012
C2: N1 1.437, C3 1.490, C4 1.498, H11 1.084
C3: C2 1.490, C4 1.301, H12 1.075
C4: C2 1.498, C3 1.301, C5 1.475
C5: C4 1.475, F6 1.336, F7 1.335, F8 1.338
F6: C5 1.336
F7: C5 1.335
F8: C5 1.338

Double bond: C3=C4

SMILES: N[C@@H]1C=C1C(F)(F)F